# Geometry, computed (gas phase, Å, at the energy minimum)

33
C10H20FNO
C -0.1487 -1.1576 1.2864
C 1.2760 0.6880 0.3171
C -0.8819 1.4697 -0.4767
H 2.2281 -2.6462 0.8713
H -2.1515 3.7752 -0.2170
H 0.7120 2.7862 0.1350
H 3.1395 -1.2507 0.2919
H -0.6954 -0.3965 1.8394
C 0.2891 1.8363 0.4694
H -0.7944 2.6195 1.8364
C -2.2534 1.7637 0.0842
H 0.6352 -1.5301 1.9456
H 0.1331 -3.4116 -0.3829
H 1.9347 0.8979 -0.5298
C 0.4423 -0.5691 0.0036
H 1.8901 0.5909 1.2111
N -2.3160 3.1470 0.5594
F -0.7498 2.2792 -1.6272
C 2.5066 -2.0809 -0.0186
H -1.6070 -0.5635 -0.8110
H -0.3712 0.0059 -1.9296
H 1.6208 -1.0841 -1.6791
C 1.2728 -1.6053 -0.7796
C -0.6810 0.0089 -0.8831
H -2.9872 1.5298 -0.6937
H 1.0486 -3.4483 -1.8824
H 3.1045 -2.7393 -0.6489
H -3.2371 3.3570 0.9182
H -0.4386 -2.5097 -1.7883
C 0.4508 -2.8082 -1.2337
H -0.8282 -1.9803 1.0628
H -2.4284 1.0960 0.9271
O -0.1142 1.9303 1.8229
SMILES: CC(C)[C@@]1(C)C[C@H](O)[C@](F)(CN)C1

19
C4H9NO3S2
H -1.8812 1.7035 3.3305
H -0.5013 0.5847 3.4653
O -0.7248 -1.5183 -1.5723
C -1.3747 0.8597 2.8744
N 0.1312 0.6269 -0.6063
O -1.2026 2.2786 0.9616
H -2.0385 -0.0047 2.8549
S -0.0028 -0.3310 -1.9149
O -0.4075 0.4963 -3.0049
S 2.4309 -1.7543 -0.9113
C 1.6710 -0.8301 -2.2517
C -0.2108 0.1350 0.7126
H -0.8385 -0.7562 0.6483
H -0.2391 1.5560 -0.7841
H 1.6298 -1.4052 -3.1741
H 0.6845 -0.1372 1.2754
C -0.9613 1.2089 1.4743
H 2.2537 0.0739 -2.4091
H 1.5817 -2.7864 -0.9686
SMILES: CC(=O)CNS(=O)(=O)CS